# Computed geometry (gas phase, Å, at the energy minimum)

## FC/N=C/C=C/c1cccs1, C8H8FNS

Rotational constants (GHz): 3.826, 0.315, 0.292

19
FC/N=C/C=C/c1cccs1 C8H8FNS
F -2.616 1.713 3.436
C -1.746 2.709 3.005
N -0.879 2.325 1.949
C -0.949 1.139 1.482
C -0.078 0.718 0.403
C -0.134 -0.529 -0.100
C 0.685 -1.051 -1.170
C 0.629 -2.320 -1.697
C 1.564 -2.531 -2.742
C 2.315 -1.419 -2.995
S 1.894 -0.116 -1.969
H -2.358 3.546 2.672
H -1.146 3.005 3.864
H -1.657 0.407 1.870
H 0.619 1.454 0.021
H -0.850 -1.229 0.318
H -0.062 -3.067 -1.337
H 1.673 -3.459 -3.281
H 3.095 -1.297 -3.728

## FC/N=C/C=C\c1cccs1, C8H8FNS

Rotational constants (GHz): 2.009, 0.452, 0.386

19
FC/N=C/C=C\c1cccs1 C8H8FNS
F 1.885 -2.287 -1.492
C 0.765 -3.099 -1.633
N -0.453 -2.511 -1.197
C -0.442 -1.313 -0.755
C -1.688 -0.688 -0.343
C -1.799 0.524 0.235
C -0.708 1.389 0.664
C 0.522 1.074 1.192
C 1.303 2.216 1.501
C 0.657 3.385 1.212
S -0.901 3.101 0.573
H 0.948 -4.002 -1.054
H 0.677 -3.345 -2.691
H 0.473 -0.729 -0.706
H -2.586 -1.248 -0.566
H -2.798 0.907 0.406
H 0.836 0.060 1.386
H 2.294 2.173 1.925
H 1.015 4.392 1.342

## F/N=C/C=C/Br, C3H3BrFN

Rotational constants (GHz): 29.835, 0.573, 0.563

9
F/N=C/C=C/Br C3H3BrFN
F -3.070 0.429 0.112
N -1.966 -0.133 -0.550
C -0.910 0.173 0.102
C 0.362 -0.305 -0.402
C 1.494 -0.015 0.242
Br 3.170 -0.599 -0.348
H -0.967 0.773 1.004
H 0.357 -0.897 -1.306
H 1.530 0.574 1.146

## F/N=C\C=C/Br, C3H3BrFN

Rotational constants (GHz): 10.190, 0.816, 0.755

9
F/N=C\C=C/Br C3H3BrFN
F -0.662 1.596 1.951
N -1.587 0.843 1.198
C -0.966 0.157 0.314
C 0.463 0.120 0.075
C 1.046 -0.624 -0.869
Br 0.133 -1.755 -2.055
H -1.635 -0.440 -0.291
H 1.096 0.731 0.700
H 2.113 -0.629 -1.022

## F/N=C\C=C\Br, C3H3BrFN

Rotational constants (GHz): 10.902, 0.698, 0.656

9
F/N=C\C=C\Br C3H3BrFN
F 0.992 -0.305 2.380
N -0.277 0.270 2.167
C -0.523 0.302 0.911
C 0.320 -0.160 -0.175
C -0.114 -0.040 -1.432
Br 0.887 -0.599 -2.908
H -1.492 0.736 0.694
H 1.281 -0.589 0.056
H -1.073 0.384 -1.693